Conformers, computed (gas phase, atoms numbered as in the SMILES, hydrogens last, machine-learned potential, ±0.1 kcal/mol)

**O=C(CC(=O)C(F)(F)F)[C@@H]1CO1**

conformer: shape, ΔE (kcal/mol)
- 1: O1-C2-C3-C4 139°; C2-C3-C4-O5 -58°; C3-C4-C6-F7 85°; O1-C2-C10-C11 -111°, 0.00
- 2: O1-C2-C3-C4 23°; C2-C3-C4-O5 -100°; C3-C4-C6-F7 -39°; O1-C2-C10-C11 -125°, 0.29
- 3: O1-C2-C3-C4 9°; C2-C3-C4-O5 88°; C3-C4-C6-F7 164°; O1-C2-C10-C11 -125°, 0.60
- 4: O1-C2-C3-C4 81°; C2-C3-C4-O5 93°; C3-C4-C6-F7 83°; O1-C2-C10-C11 -139°, 1.28

**C[P@@](CN)[C@@H]1CCCCN1**

- 1: C1-P2-C3-N4 40°; P2-C3-N4-H16 61°; C1-P2-C5-C6 81°; P2 on C5 equatorial; hydrogen bond N4-H···N10 2.22 Å, 0.00
- 2: C1-P2-C3-N4 55°; P2-C3-N4-H16 177°; C1-P2-C5-C6 -162°; P2 on C5 equatorial, 0.34
- 3: C1-P2-C3-N4 -171°; P2-C3-N4-H16 56°; C1-P2-C5-C6 -162°; P2 on C5 equatorial, 0.83
- 4: C1-P2-C3-N4 -74°; P2-C3-N4-H16 177°; C1-P2-C5-C6 78°; P2 on C5 equatorial, 1.18
- 5: C1-P2-C3-N4 172°; P2-C3-N4-H16 58°; C1-P2-C5-C6 -52°; P2 on C5 equatorial, 1.38

**O=C(O[C@@H]1CC[C@@H]1OC(F)(F)F)c1cccc2cnccc12**

- 1: O1-C2-O3-C4 6°; C2-O3-C4-C5 172°; C6-C7-O8-C9 98°; C7-O8-C9-F10 -56°; O1-C2-C13-C14 -158°, 0.00
- 2: O1-C2-O3-C4 2°; C2-O3-C4-C5 -85°; C6-C7-O8-C9 173°; C7-O8-C9-F10 56°; O1-C2-C13-C14 -164°, 0.00
- 3: O1-C2-O3-C4 4°; C2-O3-C4-C5 -166°; C6-C7-O8-C9 158°; C7-O8-C9-F10 -66°; O1-C2-C13-C14 -157°, 0.11
- 4: O1-C2-O3-C4 1°; C2-O3-C4-C5 170°; C6-C7-O8-C9 99°; C7-O8-C9-F10 -177°; O1-C2-C13-C14 159°, 0.17
- 5: O1-C2-O3-C4 5°; C2-O3-C4-C5 177°; C6-C7-O8-C9 96°; C7-O8-C9-F10 -57°; O1-C2-C13-C14 35°, 0.67

**O=C(O[C@@H]1CC[C@H]1OC(F)(F)F)c1cccc2cnccc12**

- 1: O1-C2-O3-C4 5°; C2-O3-C4-C5 -80°; C6-C7-O8-C9 -174°; C7-O8-C9-F10 179°; O1-C2-C13-C14 -157°, 0.00
- 2: O1-C2-O3-C4 0°; C2-O3-C4-C5 -78°; C6-C7-O8-C9 -89°; C7-O8-C9-F10 -64°; O1-C2-C13-C14 173°, 0.33
- 3: O1-C2-O3-C4 1°; C2-O3-C4-C5 -77°; C6-C7-O8-C9 -87°; C7-O8-C9-F10 -63°; O1-C2-C13-C14 -15°, 1.59
- 4: O1-C2-O3-C4 -5°; C2-O3-C4-C5 60°; C6-C7-O8-C9 -168°; C7-O8-C9-F10 -56°; O1-C2-C13-C14 156°, 1.64
- 5: O1-C2-O3-C4 -2°; C2-O3-C4-C5 57°; C6-C7-O8-C9 -91°; C7-O8-C9-F10 57°; O1-C2-C13-C14 159°, 2.05

**C#CCCC(=S)c1ccc(C#N)cc1**

- 1: C2-C3-C4-C5 -65°; C3-C4-C5-S6 -65°; C4-C5-C7-C8 153°, 0.00
- 2: C2-C3-C4-C5 178°; C3-C4-C5-S6 108°; C4-C5-C7-C8 162°, 0.22
- 3: C2-C3-C4-C5 176°; C3-C4-C5-S6 92°; C4-C5-C7-C8 -173°, 0.22
- 4: C2-C3-C4-C5 -58°; C3-C4-C5-S6 119°; C4-C5-C7-C8 149°, 0.47
- 5: C2-C3-C4-C5 -64°; C3-C4-C5-S6 -87°; C4-C5-C7-C8 30°, 0.51

**C=C(C)C[C@@H](CO)c1ccco1**

- 1: C1-C2-C4-C5 112°; C2-C4-C5-C6 179°; C4-C5-C6-O7 -174°; C5-C6-O7-H23 -55°; C4-C5-C8-C9 129°, 0.00
- 2: C1-C2-C4-C5 -123°; C2-C4-C5-C6 59°; C4-C5-C6-O7 -175°; C5-C6-O7-H23 -54°; C4-C5-C8-C9 128°, 0.34
- 3: C1-C2-C4-C5 109°; C2-C4-C5-C6 -61°; C4-C5-C6-O7 71°; C5-C6-O7-H23 -62°; C4-C5-C8-C9 -128°, 0.85
- 4: C1-C2-C4-C5 135°; C2-C4-C5-C6 177°; C4-C5-C6-O7 -168°; C5-C6-O7-H23 -50°; C4-C5-C8-C9 -11°, 0.92
- 5: C1-C2-C4-C5 116°; C2-C4-C5-C6 180°; C4-C5-C6-O7 -62°; C5-C6-O7-H23 177°; C4-C5-C8-C9 121°, 1.21